## Computed dissociation curves of COCN=C=O and FC(F)F (fluoroform), O···C (gas phase, molecules kept rigid in the shapes that they have in contact, zero with the same shapes far apart, ±0.1 kcal/mol)

| distance (Å) | interaction energy (kcal/mol) |
| --- | --- |
| 2.60 | -1.0 |
| 2.80 | -3.3 |
| 3.00 | -3.7 |
| 3.20 | -3.5 |
| 3.40 | -3.0 |
| 3.70 | -2.2 |
| 4.00 | -1.6 |
| 4.50 | -1.0 |
| 5.00 | -0.6 |
| 6.00 | -0.2 |
| 7.00 | -0.1 |
| 9.00 | 0.0 |